Electron affinities of radicals (computed, gas phase, 298.15 K, ±0.02 eV)

radical: anion, electron affinity (eV)
- CN(C)[CH]S(=O)(=O)NCS(C)(=O)=O: CN(C)[CH-]S(=O)(=O)NCS(C)(=O)=O, 2.018
- CN(C)CS(=O)(=O)N[CH]S(C)(=O)=O: CN(C)CS(=O)(=O)N[CH-]S(C)(=O)=O, 2.356
- CNS(=O)(=O)[CH]Br: CNS(=O)(=O)[CH-]Br, 2.452
- [CH2]S(=O)(=O)CNS(=O)(=O)CN(C)C: [CH2-]S(=O)(=O)CNS(=O)(=O)CN(C)C, 2.783
- [CH2]C(=O)CS(=O)(=O)NC: [CH2-]C(=O)CS(=O)(=O)NC, 2.845
- CNS(=O)(=O)[CH]C(C)=O: CNS(=O)(=O)[CH-]C(C)=O, 3.021
- C[N]S(=O)(=O)CBr: C[N-]S(=O)(=O)CBr, 3.245
- C[N]S(=O)(=O)CC(C)=O: C[N-]S(=O)(=O)CC(C)=O, 3.267
- CN(C)CS(=O)(=O)[N]CS(C)(=O)=O: CN(C)CS(=O)(=O)[N-]CS(C)(=O)=O, 3.811